Calculated conformers (isolated molecules, atoms numbered as in the SMILES, hydrogens last, ±0.4 kJ/mol)

Br[C@H](CCc1ccco1)c1ccccc1

conformer: shape | energy above the lowest (kJ/mol)
- 1: Br1-C2-C3-C4 62°; C2-C3-C4-C5 58°; C3-C4-C5-C6 -113°; Br1-C2-C10-C11 -120° | 0.00
- 2: Br1-C2-C3-C4 175°; C2-C3-C4-C5 -69°; C3-C4-C5-C6 -102°; Br1-C2-C10-C11 -122° | 3.59
- 3: Br1-C2-C3-C4 175°; C2-C3-C4-C5 78°; C3-C4-C5-C6 -122°; Br1-C2-C10-C11 -111° | 3.94
- 4: Br1-C2-C3-C4 176°; C2-C3-C4-C5 180°; C3-C4-C5-C6 118°; Br1-C2-C10-C11 -111° | 5.32

Br[C@H](CCc1cccs1)Cc1ccccc1

- 1: Br1-C2-C3-C4 66°; C2-C3-C4-C5 57°; C3-C4-C5-C6 -103°; Br1-C2-C10-C11 -171°; C2-C10-C11-C12 69° | 0.00
- 2: Br1-C2-C3-C4 64°; C2-C3-C4-C5 57°; C3-C4-C5-C6 -102°; Br1-C2-C10-C11 -64°; C2-C10-C11-C12 -72° | 2.84
- 3: Br1-C2-C3-C4 63°; C2-C3-C4-C5 55°; C3-C4-C5-C6 -108°; Br1-C2-C10-C11 70°; C2-C10-C11-C12 -88° | 4.46
- 4: Br1-C2-C3-C4 -63°; C2-C3-C4-C5 -173°; C3-C4-C5-C6 -105°; Br1-C2-C10-C11 -177°; C2-C10-C11-C12 -104° | 6.89
- 5: Br1-C2-C3-C4 67°; C2-C3-C4-C5 179°; C3-C4-C5-C6 -91°; Br1-C2-C10-C11 -172°; C2-C10-C11-C12 74° | 7.36

Br[C@H](CCc1cccs1)c1ccco1

- 1: Br1-C2-C3-C4 63°; C2-C3-C4-C5 56°; C3-C4-C5-C6 -104°; Br1-C2-C10-C11 -104° | 0.00
- 2: Br1-C2-C3-C4 177°; C2-C3-C4-C5 -58°; C3-C4-C5-C6 110°; Br1-C2-C10-C11 -106° | 0.05
- 3: Br1-C2-C3-C4 175°; C2-C3-C4-C5 -62°; C3-C4-C5-C6 -70°; Br1-C2-C10-C11 -106° | 2.08
- 4: Br1-C2-C3-C4 63°; C2-C3-C4-C5 58°; C3-C4-C5-C6 74°; Br1-C2-C10-C11 -106° | 3.05
- 5: Br1-C2-C3-C4 179°; C2-C3-C4-C5 -178°; C3-C4-C5-C6 -88°; Br1-C2-C10-C11 -103° | 6.59

BrCC[C@H](Br)c1ccco1

- 1: Br1-C2-C3-C4 63°; C2-C3-C4-Br5 -179°; C3-C4-C6-C7 -130° | 0.00
- 2: Br1-C2-C3-C4 -61°; C2-C3-C4-Br5 -60°; C3-C4-C6-C7 -135° | 0.19
- 3: Br1-C2-C3-C4 179°; C2-C3-C4-Br5 -178°; C3-C4-C6-C7 -135° | 5.18
- 4: Br1-C2-C3-C4 -176°; C2-C3-C4-Br5 -62°; C3-C4-C6-C7 -133° | 5.92
- 5: Br1-C2-C3-C4 -178°; C2-C3-C4-Br5 62°; C3-C4-C6-C7 -124° | 8.66

C#C[C@H](Br)CCC(=C)C

- 1: C2-C3-C5-C6 -173°; C3-C5-C6-C7 60°; C5-C6-C7-C8 -114° | 0.00
- 2: C2-C3-C5-C6 56°; C3-C5-C6-C7 -180°; C5-C6-C7-C8 0° | 3.67
- 3: C2-C3-C5-C6 -63°; C3-C5-C6-C7 -179°; C5-C6-C7-C8 -2° | 3.68
- 4: C2-C3-C5-C6 -64°; C3-C5-C6-C7 -179°; C5-C6-C7-C8 110° | 3.97
- 5: C2-C3-C5-C6 -173°; C3-C5-C6-C7 178°; C5-C6-C7-C8 1° | 4.16

C#C[C@H](Br)CCC(C)=O

- 1: C2-C3-C5-C6 -180°; C3-C5-C6-C7 64°; C5-C6-C7-C8 -175° | 0.00
- 2: C2-C3-C5-C6 -58°; C3-C5-C6-C7 -67°; C5-C6-C7-C8 177° | 0.82
- 3: C2-C3-C5-C6 57°; C3-C5-C6-C7 -179°; C5-C6-C7-C8 -179° | 2.35
- 4: C2-C3-C5-C6 -175°; C3-C5-C6-C7 177°; C5-C6-C7-C8 179° | 5.05
- 5: C2-C3-C5-C6 -63°; C3-C5-C6-C7 -179°; C5-C6-C7-C8 -180° | 5.56